Calculated conformers (isolated molecules, atoms numbered as in the SMILES, hydrogens last, from a machine-learned potential, ±0.1 kcal/mol)

**N[C@H]1CC[C@H]2C[C@]2(CCc2nnsn2)[C@@H](S)C1**

conformer	shape	ΔE (kcal/mol)
1	H18-N1-C2-C3 178°; C6-C7-C8-C9 -78°; C7-C8-C9-C10 54°; C8-C9-C10-N11 -94°; C7-C15-S16-H33 -50°	0.00
2	H18-N1-C2-C3 179°; C6-C7-C8-C9 -64°; C7-C8-C9-C10 -166°; C8-C9-C10-N11 71°; C7-C15-S16-H33 69°	0.47
3	H18-N1-C2-C3 60°; C6-C7-C8-C9 -67°; C7-C8-C9-C10 176°; C8-C9-C10-N11 61°; C7-C15-S16-H33 -65°	1.15
4	H18-N1-C2-C3 178°; C6-C7-C8-C9 -67°; C7-C8-C9-C10 171°; C8-C9-C10-N11 -73°; C7-C15-S16-H33 174°	1.21
5	H18-N1-C2-C3 178°; C6-C7-C8-C9 -66°; C7-C8-C9-C10 176°; C8-C9-C10-N11 136°; C7-C15-S16-H33 173°	1.69

**N[C@H]1CC[C@H]2C[C@@]2(CCc2nnsn2)[C@@H](S)C1**

conformer	shape	ΔE (kcal/mol)
1	H18-N1-C2-C3 -178°; C6-C7-C8-C9 -158°; C7-C8-C9-C10 56°; C8-C9-C10-N11 -102°; C7-C15-S16-H33 -178°	0.00
2	H18-N1-C2-C3 59°; C6-C7-C8-C9 -139°; C7-C8-C9-C10 -71°; C8-C9-C10-N11 -59°; C7-C15-S16-H33 -73°	2.07
3	H18-N1-C2-C3 -177°; C6-C7-C8-C9 -149°; C7-C8-C9-C10 -88°; C8-C9-C10-N11 103°; C7-C15-S16-H33 57°	2.28
4	H18-N1-C2-C3 50°; C6-C7-C8-C9 -153°; C7-C8-C9-C10 172°; C8-C9-C10-N11 -72°; C7-C15-S16-H33 179°	2.44
5	H18-N1-C2-C3 171°; C6-C7-C8-C9 83°; C7-C8-C9-C10 -65°; C8-C9-C10-N11 -67°; C7-C15-S16-H33 -50°	2.77

**C=CC/C(=N\O)C(C)C**

conformer	shape	ΔE (kcal/mol)
1	C1-C2-C3-C4 121°; C2-C3-C4-N5 76°; C4-N5-O6-H15 178°; C3-C4-C7-C8 -67°	0.00
2	C1-C2-C3-C4 -114°; C2-C3-C4-N5 -82°; C4-N5-O6-H15 -179°; C3-C4-C7-C8 75°	0.12
3	C1-C2-C3-C4 11°; C2-C3-C4-N5 -81°; C4-N5-O6-H15 -178°; C3-C4-C7-C8 -55°	0.67
4	C1-C2-C3-C4 -115°; C2-C3-C4-N5 82°; C4-N5-O6-H15 179°; C3-C4-C7-C8 -69°	1.08

**O=C[C@H]1C[C@@H](C(F)(F)F)CCC1=O**

conformer	shape	ΔE (kcal/mol)
1	O1-C2-C3-C4 4°; C4-C5-C6-F7 62°	0.00
2	O1-C2-C3-C4 107°; C4-C5-C6-F7 62°	0.72
3	O1-C2-C3-C4 1°; C4-C5-C6-F7 180°	2.32

**COC(=O)c1ncc2nc(CN)nnc2c1N**

conformer	shape	ΔE (kcal/mol)
1	C1-O2-C3-O4 0°; O2-C3-C5-N6 -1°; N9-C10-C11-N12 -13°; C10-C11-N12-H24 51°; C15-C16-N17-H26 0°; hydrogen bond N17-H···O4 1.94 Å	0.00
2	C1-O2-C3-O4 0°; O2-C3-C5-N6 1°; N9-C10-C11-N12 -25°; C10-C11-N12-H24 167°; C15-C16-N17-H26 0°; hydrogen bond N17-H···O4 1.94 Å	0.65
3	C1-O2-C3-O4 0°; O2-C3-C5-N6 -1°; N9-C10-C11-N12 -133°; C10-C11-N12-H24 -60°; C15-C16-N17-H26 -1°; hydrogen bond N17-H···O4 1.94 Å	0.93
4	C1-O2-C3-O4 0°; O2-C3-C5-N6 180°; N9-C10-C11-N12 7°; C10-C11-N12-H24 62°; C15-C16-N17-H26 -178°	4.33

**C=C(/C=N/O)[C@H]1Cc2ccccc2[C@@](F)(OC(F)(F)F)CS1**

conformer	shape	ΔE (kcal/mol)
1	C1-C2-C3-N4 -176°; C3-N4-O5-H26 -179°; C1-C2-C6-C7 -107°; C13-C14-O16-C17 -44°; C14-O16-C17-F18 79°	0.00
2	C1-C2-C3-N4 178°; C3-N4-O5-H26 -180°; C1-C2-C6-C7 -48°; C13-C14-O16-C17 -47°; C14-O16-C17-F18 -39°	0.57
3	C1-C2-C3-N4 -176°; C3-N4-O5-H26 -179°; C1-C2-C6-C7 -107°; C13-C14-O16-C17 -158°; C14-O16-C17-F18 78°	1.43
4	C1-C2-C3-N4 -179°; C3-N4-O5-H26 -180°; C1-C2-C6-C7 122°; C13-C14-O16-C17 -158°; C14-O16-C17-F18 -46°	1.46
5	C1-C2-C3-N4 -178°; C3-N4-O5-H26 -178°; C1-C2-C6-C7 -108°; C13-C14-O16-C17 -152°; C14-O16-C17-F18 -164°	2.34